Relaxed molecules: computed positions (Å); atoms in no particular order

atom x y z
H1 1.914 -0.156 1.322
H2 0.366 1.893 -0.420
C3 -2.887 -0.591 0.274
C4 2.340 0.997 -0.452
C5 1.960 -0.314 0.241
O6 -2.853 0.400 0.954
H7 0.596 -1.119 -1.293
C8 0.650 -0.854 -0.239
H9 1.679 3.054 -0.628
C10 -1.737 -1.524 0.002
H11 1.376 2.329 0.951
C12 -0.436 -1.000 0.517
H13 -1.999 -2.476 0.473
O14 -4.015 -1.014 -0.338
H15 -1.694 -1.715 -1.070
H16 3.355 1.270 -0.156
H17 2.366 0.836 -1.533
C18 1.386 2.135 -0.122
H19 -4.703 -0.380 -0.102
H20 2.743 -1.053 0.056
H21 -0.405 -0.718 1.563

SMILES: CCC/C=C/CC(=O)O

atom x y z
C1 -0.048 -1.933 3.791
H2 -2.030 -2.238 3.410
C3 0.157 2.124 -3.719
C4 2.065 -0.184 -0.410
N5 -1.454 -1.962 4.194
C6 -1.171 2.484 -3.524
H7 0.724 2.566 -4.525
C8 0.888 -0.059 0.529
C9 -1.894 1.909 -2.482
C10 0.677 -0.392 -0.930
H11 0.538 -1.704 4.684
H12 -1.601 -2.646 4.925
H13 2.572 0.729 -0.687
H14 0.393 -1.420 -1.121
C15 0.045 0.615 -1.830
C16 0.760 1.195 -2.876
H17 -0.124 0.140 3.054
H18 -1.848 0.541 -0.827
H19 0.323 -2.886 3.396
H20 0.937 -2.110 1.273
C21 0.664 -1.094 1.550
C22 -1.288 0.983 -1.642
C23 0.167 -0.866 2.768
H24 2.703 -1.048 -0.293
H25 -2.926 2.187 -2.321
H26 0.619 0.949 0.818
H27 1.793 0.915 -3.030
H28 -1.640 3.207 -4.175

SMILES: NC/C=C/[C@H]1C[C@@H]1c1ccccc1

atom x y z
H1 -1.038 2.049 -0.357
C2 0.282 -0.469 -0.162
H3 -1.507 -1.658 -0.967
H4 -0.577 2.515 1.294
O5 1.537 1.153 0.960
C6 0.457 0.819 0.523
C7 0.946 -1.712 -0.672
H8 1.516 -1.665 -1.592
H9 -1.615 1.092 0.998
H10 1.288 -2.459 0.036
C11 -0.773 1.677 0.633
C12 -0.517 -1.343 -0.697

SMILES: CC(=O)C1=CC1